Tautomers (computed, isolated molecules, 298.15 K, from a machine-learned potential, ±1.7 kJ/mol)

tautomer A: tautomer B, ΔH (A to B) (kJ/mol), ΔG (A to B) (kJ/mol)
- CCNC(O)C(=O)CF: CCNC(=O)C(O)CF, -86.5, -84.3
- CCNC(O)C(O)=CF: CCNC(=O)C(O)CF, -127.6, -126.7
- CCN=C(O)C(O)CF: CCNC(=O)C(O)CF, -60.8, -62.2
- CCNC(O)=C(O)CF: CCNC(=O)C(O)CF, -118.5, -117.6